Computed reaction enthalpies from bond strengths (isolated molecules, 298.15 K, bond dissociation enthalpies in kJ/mol, ±3 kJ/mol)

Cc1cc2cccc(CO)c2[nH]1 + OO -> OCO + Cc1cc2cccc(O)c2[nH]1; broken C-C in Cc1cc2cccc(CO)c2[nH]1 430.1, O-O in OO 209.5; formed C-O in OCO 412.8, C-O in Cc1cc2cccc(O)c2[nH]1 468.4; ΔH 639.6 - 881.2 = -241.6 kJ/mol

CC(=O)C1CCc2cncc(S)c2CC1[N+](=O)[O-] + ClCl -> CC(=O)C1(Cl)CCc2cncc(S)c2CC1[N+](=O)[O-] + Cl; broken C-H in CC(=O)C1CCc2cncc(S)c2CC1[N+](=O)[O-] 379.6, Cl-Cl in ClCl 242.0; formed C-Cl in CC(=O)C1(Cl)CCc2cncc(S)c2CC1[N+](=O)[O-] 305.8, H-Cl in Cl 431.1; ΔH 621.6 - 736.9 = -115.3 kJ/mol